**Reaction enthalpies from bond strengths, computed (isolated molecules, 298.15 K, bond dissociation enthalpies in kJ/mol, from a machine-learned potential, ±3 kJ/mol)**

OCc1cccc(NCc2ccccc2)c1 + [H][H] -> OCc1ccccc1 + NCc1ccccc1: ΔH -29.9 kJ/mol
  broken: C-N in OCc1cccc(NCc2ccccc2)c1 423.8, H-H in [H][H] 435.4
  formed: C-H in OCc1ccccc1 470.7, N-H in NCc1ccccc1 418.4